Computed reaction thermochemistry (isolated molecules, 298.15 K, ±0.03 eV)

reaction,heat of reaction (eV),Gibbs energy of reaction (eV)
COC1(C(N)=O)CC1 + [H][H] = CCC(OC)C(N)=O,-1.500,-1.188
COC1(C(N)=O)CC1 + [H][H] = COC(C)(C)C(N)=O,-1.608,-1.289
COC1(C(N)=O)CC1 + ClCl = NC(=O)C1(OCCl)CC1 + Cl,-1.312,-1.286
COC1(C(N)=O)CC1 + O = COC1(C(=O)O)CC1 + N,0.173,0.175
COC1(C(N)=O)CC1 + ClCl = COC1(C(N)=O)CC1Cl + Cl,-1.119,-1.105
COC1(C(N)=O)CC1 + C = COC1(C)CC1 + NC=O,0.471,0.352
Cc1cscc1C1CC1 + O[N+](=O)[O-] = Cc1c(C2CC2)csc1[N+](=O)[O-] + O,-1.178,-1.112
Cc1cscc1C1CC1 + [H][H] = CCCc1cscc1C,-1.549,-1.208
Cc1cscc1C1CC1 + ClCl = ClCc1cscc1C1CC1 + Cl,-1.177,-1.145
Cc1cscc1C1CC1 + O[N+](=O)[O-] = Cc1csc([N+](=O)[O-])c1C1CC1 + O,-1.083,-1.017
Cc1cscc1C1CC1 + ClCl = Cc1csc(Cl)c1C1CC1 + Cl,-1.102,-1.076
Cc1cscc1C1CC1 + ClCl = Cc1c(C2CC2)csc1Cl + Cl,-1.146,-1.132
Cc1cscc1C1CC1 + ClCl = Cc1cscc1C1CC1Cl + Cl,-1.245,-1.221
Cc1cscc1C1CC1 + [H][H] = Cc1cscc1C(C)C,-1.560,-1.206